## Enthalpies of homolysis, calculated (isolated molecules, 298.15 K, some bonds left out, machine-learned potential, ±0.02 eV)

### C=Cc1cnns1

bond	radicals formed	enthalpy of homolysis (eV)
C-C	[CH]=C + [c]1cnns1	5.300
C-H	[CH]=Cc1cnns1 + [H]	4.851
C-H	C=Cc1[c]nns1 + [H]	5.053

### CCc1cscc1CC

bond	radicals formed	enthalpy of homolysis (eV)
C-C	[CH3] + [CH2]c1cscc1CC	3.343
C-C	[CH2]C + CCc1[c]csc1	4.529
C-H	[CH2]Cc1cscc1CC + [H]	4.388
C-H	C[CH]c1cscc1CC + [H]	3.763
C-H	CCc1[c]scc1CC + [H]	5.088

### C=C(C=CS(C)=O)CO

bond	radicals formed	enthalpy of homolysis (eV)
C-C	C=[C]CO + [CH]=CS(C)=O	4.981
C-S	[CH]=CC(=C)CO + C[S]=O	2.836
C-S	C=C(C=C[S]=O)CO + [CH3]	2.163
C-C	C=[C]C=CS(C)=O + [CH2]O	3.897
C-O	[CH2]C(=C)C=CS(C)=O + [OH]	3.581
C-H	[CH]=C(C=CS(C)=O)CO + [H]	4.892
C-H	C=C([C]=CS(C)=O)CO + [H]	4.249
C-H	C=C(C=[C]S(C)=O)CO + [H]	4.790
C-H	[CH2]S(=O)C=CC(=C)CO + [H]	4.431
C-H	C=C([CH]O)C=CS(C)=O + [H]	3.602
O-H	C=C(C=CS(C)=O)C[O] + [H]	4.604

### CNc1ccc(N)nn1

bond	radicals formed	enthalpy of homolysis (eV)
C-N	[CH3] + [NH]c1ccc(N)nn1	3.135
C-N	C[NH] + Nc1cc[c]nn1	4.382
C-N	CNc1cc[c]nn1 + [NH2]	4.515
C-H	[CH2]Nc1ccc(N)nn1 + [H]	3.972
N-H	C[N]c1ccc(N)nn1 + [H]	3.855
C-H	CNc1[c]cc(N)nn1 + [H]	4.792
C-H	CNc1c[c]c(N)nn1 + [H]	4.795
N-H	CNc1ccc([NH])nn1 + [H]	3.906

### CC(C)(O)CC(F)(F)F

bond	radicals formed	enthalpy of homolysis (eV)
C-C	[CH3] + C[C](O)CC(F)(F)F	3.704
C-O	C[C](C)CC(F)(F)F + [OH]	4.099
C-C	C[C](C)O + [CH2]C(F)(F)F	3.802
C-C	[CH2]C(C)(C)O + F[C](F)F	4.368
C-F	CC(C)(O)C[C](F)F + [F]	5.497
C-H	[CH2]C(C)(O)CC(F)(F)F + [H]	4.489
O-H	CC(C)([O])CC(F)(F)F + [H]	4.677
C-H	CC(C)(O)[CH]C(F)(F)F + [H]	4.455